Distorted molecules, calculated positions (Å), displacements from the relaxed shape (Å), forces (eV/Å, ±0.009) and work on the way back, half of force times distance (eV). Atoms in the order of the SMILES, hydrogens last

C[C@H](N=[N+]=[N-])c1ccncc1

19
positions, displacements, forces, work
C -0.883 1.625 1.341 0.057 -0.041 -0.039 -4.444 3.115 1.441 0.219
C -0.095 0.414 1.257 -0.018 -0.006 -0.037 0.640 -1.148 0.536 0.012
N 1.202 0.873 1.705 -0.091 0.043 0.015 4.059 -3.036 0.459 0.247
N 2.069 -0.167 1.763 -0.040 -0.069 0.082 0.329 1.082 -0.969 0.084
N 2.962 -0.905 1.707 0.025 -0.033 0.006 -2.621 2.015 0.498 0.065
C -0.112 -0.223 -0.114 -0.010 -0.036 -0.028 0.522 0.804 1.814 0.042
C -0.778 -1.397 -0.254 0.014 -0.031 0.085 1.924 0.102 -7.462 0.305
C -0.746 -1.900 -1.669 0.065 -0.025 -0.036 -1.025 -0.973 0.576 0.032
N -0.145 -1.326 -2.763 0.048 -0.027 -0.099 -0.248 -0.286 2.664 0.134
C 0.559 -0.217 -2.453 0.084 -0.047 -0.043 -1.441 -0.068 3.221 0.128
C 0.588 0.373 -1.139 0.036 -0.047 0.017 0.109 -0.452 -2.494 0.009
H -1.991 1.405 1.107 -0.022 -0.018 -0.016 1.561 0.172 0.301 0.021
H -0.647 2.465 0.661 -0.071 0.045 -0.024 0.454 -0.747 0.108 0.034
H -0.929 2.129 2.405 -0.021 0.055 0.017 0.403 -1.274 -1.893 0.055
H -0.415 -0.327 2.002 0.025 -0.003 -0.006 -0.479 0.094 -0.280 0.005
H -1.341 -1.872 0.416 -0.032 0.014 -0.041 -1.880 -1.728 2.694 0.037
H -1.319 -2.872 -1.927 0.024 -0.080 -0.077 0.989 1.740 0.586 0.080
H 1.007 0.279 -3.232 0.031 -0.006 0.023 1.126 0.961 -1.735 0.005
H 1.085 1.329 -0.979 -0.033 -0.001 0.034 0.023 -0.373 -0.063 0.001

Sum of the work: 1.516 eV. Energy above the relaxed shape: 1.595 eV

O=[N+]([O-])c1ccc([C@H]2C[C@@H]2CF)cc1

24
positions, displacements, forces, work
O -4.307 -2.390 -1.223 0.000 0.000 0.000 0.003 0.028 0.017 0.000
N -4.062 -1.351 -0.627 0.000 0.000 0.000 -0.006 -0.028 -0.016 0.000
O -4.901 -0.635 -0.100 0.000 0.000 0.000 0.004 0.000 -0.004 0.000
C -2.660 -0.935 -0.536 0.000 0.000 0.000 0.011 0.004 0.003 0.000
C -2.350 0.245 0.123 0.000 0.000 0.000 0.015 0.012 0.016 0.000
C -1.021 0.631 0.208 0.000 0.000 0.000 -0.055 -0.023 -0.013 0.000
C -0.007 -0.150 -0.356 0.000 0.000 0.000 0.005 0.027 -0.150 0.000
C 1.419 0.239 -0.275 0.000 0.000 0.000 -0.228 0.535 0.726 0.000
C 1.833 1.690 -0.300 0.000 0.000 0.000 -0.496 -0.361 0.878 0.000
C 1.904 0.926 1.030 -0.058 0.016 0.063 4.317 -1.189 -4.762 0.285
C 3.319 0.507 1.435 0.000 0.000 0.000 -1.043 0.299 0.406 0.000
F 3.937 1.567 2.085 0.000 0.000 0.000 0.118 -0.004 0.018 0.000
C -0.359 -1.331 -1.013 0.000 0.000 0.000 -0.021 0.006 0.008 0.000
C -1.683 -1.733 -1.109 0.000 0.000 0.000 -0.016 -0.026 -0.002 0.000
H -3.140 0.838 0.556 0.000 0.000 0.000 0.003 0.000 -0.004 0.000
H -0.778 1.552 0.720 0.000 0.000 0.000 -0.005 0.004 -0.001 0.000
H 2.094 -0.449 -0.766 0.000 0.000 0.000 0.061 -0.026 0.198 0.000
H 1.047 2.426 -0.368 0.000 0.000 0.000 -0.041 0.006 -0.167 0.000
H 2.742 1.938 -0.828 0.000 0.000 0.000 0.075 -0.004 0.214 0.000
H 1.242 1.110 1.748 0.000 0.000 0.000 -2.549 0.692 2.691 0.000
H 3.951 0.229 0.589 0.000 0.000 0.000 -0.261 0.088 -0.081 0.000
H 3.275 -0.323 2.138 0.000 0.000 0.000 0.106 -0.037 0.032 0.000
H 0.414 -1.944 -1.455 0.000 0.000 0.000 0.010 -0.007 -0.005 0.000
H -1.965 -2.643 -1.613 0.000 0.000 0.000 -0.004 0.000 -0.003 0.000

Sum of the work: 0.285 eV. Energy above the relaxed shape: 0.270 eV

C=CC/C(O)=C/CN

19
positions, displacements, forces, work
C -2.139 -0.888 2.272 0.016 -0.049 -0.023 1.231 5.028 0.691 0.121
C -1.771 0.196 1.427 0.035 0.052 -0.040 -1.695 -5.525 2.160 0.217
C -1.720 -0.080 -0.056 -0.003 -0.077 -0.038 1.737 5.583 2.104 0.258
C -0.361 0.274 -0.593 -0.013 0.060 -0.003 3.922 -1.197 1.939 0.064
O -0.372 0.384 -1.895 0.021 0.054 0.046 2.017 -0.103 -3.077 0.052
C 0.896 0.283 0.111 0.110 0.004 -0.013 -8.824 -1.412 2.017 0.501
C 2.136 0.465 -0.385 -0.001 -0.064 0.100 4.089 4.182 -6.544 0.463
N 2.343 -0.167 -1.829 0.076 -0.007 -0.046 -3.938 -1.303 3.725 0.231
H -2.214 -0.682 3.394 0.002 0.000 0.032 0.078 -0.428 -1.723 0.027
H -2.337 -1.856 1.949 0.051 -0.028 0.027 -0.262 -1.413 -0.719 -0.003
H -1.616 1.119 1.928 -0.045 -0.003 0.058 0.274 0.859 -0.313 0.017
H -2.340 0.736 -0.445 0.037 0.017 0.061 -0.361 -0.460 -0.612 0.029
H -2.062 -0.993 -0.324 0.006 0.000 -0.003 -0.909 -2.766 -0.804 0.002
H 0.621 0.242 -2.264 0.090 -0.006 -0.007 -2.035 0.460 1.191 0.097
H 0.745 0.152 1.188 0.025 -0.009 -0.006 0.321 -0.067 -0.392 -0.005
H 2.923 0.258 0.273 0.008 0.024 0.051 1.142 -0.412 0.807 -0.020
H 2.254 1.585 -0.798 -0.020 -0.010 -0.117 0.120 -1.622 1.450 0.078
H 2.214 -1.165 -1.607 -0.063 -0.004 0.031 0.988 0.472 -1.117 0.049
H 3.123 0.164 -2.289 -0.012 0.074 -0.055 2.107 0.121 -0.786 -0.013

Sum of the work: 2.164 eV. Energy above the relaxed shape: 2.199 eV

C=C/C(Cc1ccc(C#N)cc1)=N\O

24
positions, displacements, forces, work
C -0.190 2.645 -0.718 0.000 0.000 0.000 0.001 -0.001 -0.006 0.000
C 1.049 2.214 -0.982 0.000 0.000 0.000 -0.012 0.019 -0.014 0.000
C 1.750 1.228 -0.164 0.000 0.000 0.000 -0.015 -0.011 0.032 0.000
C 1.110 0.631 1.058 0.000 0.000 0.000 0.040 0.007 -0.023 0.000
C -0.004 -0.338 0.738 0.000 0.000 0.000 0.385 0.268 0.020 0.000
C -1.200 -0.308 1.453 0.000 0.000 0.000 2.191 1.159 -0.162 0.000
C -2.122 -1.218 1.130 0.093 -0.002 -0.055 -5.921 0.087 3.481 0.371
C -2.038 -2.171 0.185 0.000 0.000 0.000 1.076 -1.219 -1.752 0.000
C -3.080 -3.115 -0.099 0.000 0.000 0.000 -0.036 0.176 0.182 0.000
N -3.919 -3.879 -0.329 0.000 0.000 0.000 0.028 0.003 -0.016 0.000
C -0.844 -2.211 -0.539 0.000 0.000 0.000 0.122 -0.310 -0.364 0.000
C 0.161 -1.299 -0.260 0.000 0.000 0.000 0.059 0.006 -0.025 0.000
N 2.932 0.785 -0.417 0.000 0.000 0.000 0.022 0.002 -0.015 0.000
O 3.476 1.354 -1.575 0.000 0.000 0.000 0.029 -0.022 -0.003 0.000
H -0.664 3.378 -1.353 0.000 0.000 0.000 0.005 -0.006 0.005 0.000
H -0.764 2.276 0.121 0.000 0.000 0.000 0.001 0.000 0.005 0.000
H 1.584 2.596 -1.837 0.000 0.000 0.000 0.001 0.001 -0.006 0.000
H 1.893 0.110 1.611 0.000 0.000 0.000 0.001 0.001 -0.001 0.000
H 0.729 1.426 1.701 0.000 0.000 0.000 0.001 -0.013 -0.014 0.000
H -1.340 0.433 2.229 0.000 0.000 0.000 -0.159 -0.118 -0.019 0.000
H -3.140 -1.188 1.742 0.000 0.000 0.000 2.186 -0.063 -1.315 0.000
H -0.714 -2.954 -1.313 0.000 0.000 0.000 0.056 0.014 -0.019 0.000
H 1.086 -1.330 -0.822 0.000 0.000 0.000 -0.030 0.001 0.019 0.000
H 4.339 0.935 -1.616 0.000 0.000 0.000 -0.026 0.019 0.008 0.000

Sum of the work: 0.371 eV. Energy above the relaxed shape: 0.388 eV

CC(C)c1cccnc1OS(C)(=O)=O

27
positions, displacements, forces, work
C -0.638 1.678 1.660 -0.002 -0.089 -0.077 -5.264 7.374 4.597 0.500
C 0.004 0.519 1.659 -0.126 0.073 -0.009 8.080 -7.401 -1.084 0.774
C 0.035 -0.341 2.949 -0.093 -0.077 -0.071 0.490 4.041 3.806 0.313
C -0.355 -0.432 0.528 0.089 0.000 -0.056 2.149 4.548 4.891 0.041
C -1.534 -0.859 0.655 0.174 0.146 -0.034 -12.477 -7.993 -0.986 1.652
C -2.316 -1.894 -0.405 -0.097 -0.118 -0.058 15.527 8.632 2.860 1.345
C -1.400 -1.887 -1.477 0.043 0.068 0.004 -18.963 -10.476 0.686 0.763
N -0.389 -1.447 -1.641 -0.166 -0.021 -0.028 19.803 9.667 0.531 1.753
C 0.235 -0.691 -0.554 0.008 0.013 0.053 3.217 -2.801 -8.498 0.231
O 1.597 -0.298 -0.792 0.070 -0.083 -0.035 -2.788 -0.610 -0.109 0.070
S 1.690 0.964 -1.755 -0.052 -0.106 -0.063 2.976 5.892 3.761 0.508
C 1.911 0.280 -3.282 0.034 -0.067 0.003 0.106 2.655 -3.431 0.092
O 2.990 1.507 -1.325 -0.011 -0.083 -0.026 -2.079 -0.871 -1.091 -0.062
O 0.557 1.936 -1.598 -0.005 0.071 0.034 2.144 -3.650 -0.995 0.152
H -0.181 2.419 2.430 0.020 0.004 -0.068 -0.778 -1.459 -0.462 -0.005
H -0.600 2.344 0.890 0.006 0.060 0.111 0.227 0.892 -3.085 0.144
H -1.749 1.613 1.941 -0.069 0.022 -0.061 1.311 -0.001 -0.250 0.038
H 1.117 0.731 1.335 -0.046 0.065 -0.067 -1.542 -0.235 1.246 0.014
H 0.683 -1.177 2.935 0.001 0.024 -0.042 0.165 -1.045 -0.386 0.004
H 0.523 0.333 3.890 -0.064 -0.039 0.115 -0.754 -1.304 -2.614 0.101
H -0.922 -0.477 3.509 -0.034 0.008 0.159 0.275 -0.517 -1.240 0.105
H -2.108 -0.852 1.593 0.189 -0.013 0.012 0.420 0.743 -0.381 -0.033
H -3.178 -2.124 -0.323 0.020 0.100 -0.043 -10.646 -3.227 0.943 0.288
H -1.758 -2.612 -2.247 0.042 -0.070 0.069 0.036 0.580 -0.388 0.033
H 2.763 -0.373 -3.403 0.026 -0.057 -0.122 0.011 -0.158 0.658 0.035
H 0.966 -0.194 -3.408 0.004 0.005 0.078 -0.651 -0.659 -1.148 0.048
H 2.125 1.241 -4.060 0.105 0.074 -0.075 -0.996 -2.614 2.165 0.230

Sum of the work: 9.136 eV. Energy above the relaxed shape: 8.817 eV